## Calculated electron affinities of radicals (gas phase, 298.15 K, from a machine-learned potential, ±0.5 kcal/mol)

| radical | anion | electron affinity (kcal/mol) |
| --- | --- | --- |
| O=C(O)[CH]C(O)CCO | O=C(O)[CH-]C(O)CCO | 57.0 |
| O=C[CH]C(O)CBr | O=C[CH-]C(O)CBr | 59.7 |
| [O]C(CBr)CC=O | O=CCC([O-])CBr | 67.4 |
| [O]C(=O)CC(O)CCO | O=C([O-])CC(O)CCO | 93.0 |